Computed electron affinities of radicals (gas phase, 298.15 K, from a machine-learned potential, ±0.02 eV)

radical: anion; electron affinity (eV)
C=CCOCC=C[CH]C(=O)O: C=CCOCC=C[CH-]C(=O)O; 2.061
C=CCOCC=CCC([O])=O: C=CCOCC=CCC(=O)[O-]; 3.729